Computed proton affinities of CC#CC(O)(O)CSC (isolated molecules, 298.15 K, from a machine-learned potential, ±0.5 kcal/mol):

ion formed	atom	proton affinity (kcal/mol)
CC#CC(O)(O)C[SH+]C	S	206.4
CC#CC(O)([OH2+])CSC	O	198.2